A relaxed molecule, computed positions (bohr). Atoms in the order of the SMILES, hydrogens last

**CC(=O)N[C@H]1C[C@H]1Oc1ccccc1**

Angles: C1–C2–O3 123°, C1–C2–N4 115°, O3–C2–N4 122°, C2–N4–C5 120°, N4–C5–C6 119°, N4–C5–C7 119°, C6–C5–C7 60°, C5–C6–C7 60°, C5–C7–C6 60°, C5–C7–O8 117°, C6–C7–O8 114°, C7–O8–C9 117°, O8–C9–C10 124°, O8–C9–C14 115°, C10–C9–C14 121°, C9–C10–C11 119°, C10–C11–C12 121°, C11–C12–C13 119°, C12–C13–C14 120°, C9–C14–C13 120°

27
CC(=O)N[C@H]1C[C@H]1Oc1ccccc1
C 1.320 -5.133 -1.434
C 0.564 -2.852 -2.958
O 1.984 -1.829 -4.452
N -1.831 -1.989 -2.527
C -2.588 0.419 -3.465
C -5.184 1.388 -2.870
C -2.938 2.558 -1.615
O -2.733 1.968 0.947
C -0.334 1.822 1.922
C 1.852 2.090 0.490
C 4.192 1.866 1.679
C 4.359 1.391 4.252
C 2.149 1.130 5.662
C -0.193 1.344 4.508
H 2.470 -4.479 0.146
H 2.469 -6.370 -2.600
H -0.294 -6.169 -0.695
H -2.798 -2.719 -1.066
H -1.763 0.846 -5.279
H -6.356 0.237 -1.658
H -6.174 2.446 -4.304
H -2.333 4.447 -2.117
H 1.762 2.403 -1.521
H 5.887 2.052 0.556
H 6.181 1.223 5.156
H 2.251 0.762 7.668
H -1.926 1.149 5.571